## Calculated reaction thermochemistry (isolated molecules, 298.15 K, from a machine-learned potential, ±3 kJ/mol)

reaction	type	reaction enthalpy (kJ/mol)	Gibbs energy of reaction (kJ/mol)
C=CC(=O)C=CC(O)C(C)(C)C + O -> C=CC(=O)C(O)CC(O)C(C)(C)C	addition of water to the C=C bond	-51	1